**Calculated bond dissociation enthalpy by substituent (isolated molecules, 298.15 K, from a machine-learned potential, ±3 kJ/mol)**

substituent,molecule,product,bond dissociation enthalpy (kJ/mol)
carbamoyl,NC(=O)C(O)C(=O)OCc1ccccc1,NC(=O)[C](O)C(=O)OCc1ccccc1 + [H],352.3
methoxy,COC(O)C(=O)OCc1ccccc1,CO[C](O)C(=O)OCc1ccccc1 + [H],357.0
phenyl,O=C(OCc1ccccc1)C(O)c1ccccc1,O=C(OCc1ccccc1)[C](O)c1ccccc1 + [H],324.3
hydroxy,O=C(OCc1ccccc1)C(O)O,O=C(OCc1ccccc1)[C](O)O + [H],345.0
carboxy,O=C(O)C(O)C(=O)OCc1ccccc1,O=C(O)[C](O)C(=O)OCc1ccccc1 + [H],324.8
methoxycarbonyl,COC(=O)C(O)C(=O)OCc1ccccc1,COC(=O)[C](O)C(=O)OCc1ccccc1 + [H],347.8
H,O=C(CO)OCc1ccccc1,O=C([CH]O)OCc1ccccc1 + [H],354.9
dimethylamino,CN(C)C(O)C(=O)OCc1ccccc1,CN(C)[C](O)C(=O)OCc1ccccc1 + [H],344.0
chloro,O=C(OCc1ccccc1)C(O)Cl,O=C(OCc1ccccc1)[C](O)Cl + [H],373.7
bromo,O=C(OCc1ccccc1)C(O)Br,O=C(OCc1ccccc1)[C](O)Br + [H],380.7
cyano,N#CC(O)C(=O)OCc1ccccc1,N#C[C](O)C(=O)OCc1ccccc1 + [H],330.6
vinyl,C=CC(O)C(=O)OCc1ccccc1,C=C[C](O)C(=O)OCc1ccccc1 + [H],305.0
trifluoromethyl,O=C(OCc1ccccc1)C(O)C(F)(F)F,O=C(OCc1ccccc1)[C](O)C(F)(F)F + [H],379.1
nitro,O=C(OCc1ccccc1)C(O)[N+](=O)[O-],O=C(OCc1ccccc1)[C](O)[N+](=O)[O-] + [H],381.2
acetyl,CC(=O)C(O)C(=O)OCc1ccccc1,CC(=O)[C](O)C(=O)OCc1ccccc1 + [H],328.0
isopropyl,CC(C)C(O)C(=O)OCc1ccccc1,CC(C)[C](O)C(=O)OCc1ccccc1 + [H],355.1
hydroxymethyl,O=C(OCc1ccccc1)C(O)CO,O=C(OCc1ccccc1)[C](O)CO + [H],361.3
methyl,CC(O)C(=O)OCc1ccccc1,C[C](O)C(=O)OCc1ccccc1 + [H],344.2
methylsulfonyl,CS(=O)(=O)C(O)C(=O)OCc1ccccc1,CS(=O)(=O)[C](O)C(=O)OCc1ccccc1 + [H],378.2
aminomethyl,NCC(O)C(=O)OCc1ccccc1,NC[C](O)C(=O)OCc1ccccc1 + [H],359.6